Calculated enthalpies of homolysis of SC=Cc1ccccc1 (gas phase, 298.15 K, ±0.5 kcal/mol)

bond  radicals formed                           enthalpy of homolysis (kcal/mol)
C-C   [CH]=CS + phenyl radical ([c]1ccccc1)     116.4
C-H   SC=Cc1cc[c]cc1 + hydrogen atom ([H])      113.1
C-H   SC=Cc1c[c]ccc1 + hydrogen atom ([H])      112.5
C-H   SC=Cc1[c]cccc1 + hydrogen atom ([H])      110.5
C-H   S[C]=Cc1ccccc1 + hydrogen atom ([H])      104.0
C-H   SC=[C]c1ccccc1 + hydrogen atom ([H])      103.3
C-S   sulfanyl radical ([SH]) + [CH]=Cc1ccccc1  86.6
S-H   [S]C=Cc1ccccc1 + hydrogen atom ([H])      76.9